# Bond strengths, calculated (gas phase, 298.15 K, ±0.5 kcal/mol)

## CCc1cocc1[N+](=O)[O-]

bond: radicals formed; bond dissociation enthalpy (kcal/mol)
C-N: CCc1[c]coc1 + O=[N+][O-]; 78.0
C-C: [CH3] + [CH2]c1cocc1[N+](=O)[O-]; 79.7
C-H: C[CH]c1cocc1[N+](=O)[O-] + [H]; 89.0
C-H: [CH2]Cc1cocc1[N+](=O)[O-] + [H]; 102.1
C-C: [CH2]C + O=[N+]([O-])c1[c]coc1; 112.9
C-H: CCc1[c]occ1[N+](=O)[O-] + [H]; 120.7
C-H: CCc1co[c]c1[N+](=O)[O-] + [H]; 121.9

## CN(C)c1cocc1Br

C-N: [CH3] + C[N]c1cocc1Br; 69.2
C-Br: CN(C)c1[c]coc1 + [Br]; 85.6
C-H: [CH2]N(C)c1cocc1Br + [H]; 92.8
C-N: C[N]C + Brc1[c]coc1; 101.4
C-H: CN(C)c1[c]occ1Br + [H]; 118.0
C-H: CN(C)c1co[c]c1Br + [H]; 120.8

## CN(C)c1cocc1C#N

C-N: [CH3] + C[N]c1cocc1C#N; 70.6
C-H: [CH2]N(C)c1cocc1C#N + [H]; 93.2
C-N: C[N]C + N#Cc1[c]coc1; 102.8
C-H: CN(C)c1[c]occ1C#N + [H]; 116.8
C-H: CN(C)c1co[c]c1C#N + [H]; 120.4
C-C: CN(C)c1[c]coc1 + [C]#N; 140.7

## CN(C)c1cocc1C(C)(C)C

C-N: [CH3] + C[N]c1cocc1C(C)(C)C; 64.6
C-C: C[C](C)c1cocc1N(C)C + [CH3]; 76.0
C-H: [CH2]N(C)c1cocc1C(C)(C)C + [H]; 92.4
C-N: C[N]C + CC(C)(C)c1[c]coc1; 96.7
C-H: [CH2]C(C)(C)c1cocc1N(C)C + [H]; 101.6
C-C: CN(C)c1[c]coc1 + C[C](C)C; 103.7
C-H: CN(C)c1[c]occ1C(C)(C)C + [H]; 118.0
C-H: CN(C)c1co[c]c1C(C)(C)C + [H]; 118.9

## CN(C)c1cocc1C(F)(F)F

C-N: [CH3] + C[N]c1cocc1C(F)(F)F; 69.3
C-H: [CH2]N(C)c1cocc1C(F)(F)F + [H]; 93.1
C-N: C[N]C + FC(F)(F)c1[c]coc1; 100.5
C-C: CN(C)c1[c]coc1 + F[C](F)F; 115.7
C-H: CN(C)c1[c]occ1C(F)(F)F + [H]; 117.1
C-H: CN(C)c1co[c]c1C(F)(F)F + [H]; 120.4
C-F: CN(C)c1cocc1[C](F)F + [F]; 121.8

## CN(C)c1cocc1C(N)=O

C-N: [CH3] + C[N]c1cocc1C(N)=O; 66.0
C-H: [CH2]N(C)c1cocc1C(N)=O + [H]; 93.9
C-N: CN(C)c1cocc1[C]=O + [NH2]; 99.7
C-N: C[N]C + NC(=O)c1[c]coc1; 101.8
C-C: CN(C)c1[c]coc1 + N[C]=O; 109.4
N-H: CN(C)c1cocc1C([NH])=O + [H]; 113.1
C-H: CN(C)c1[c]occ1C(N)=O + [H]; 119.4
C-H: CN(C)c1co[c]c1C(N)=O + [H]; 120.9

## CN(C)c1cocc1C1CC1

C-N: [CH3] + C[N]c1cocc1C1CC1; 67.4
C-H: [CH2]N(C)c1cocc1C1CC1 + [H]; 92.6
C-H: CN(C)c1cocc1[C]1CC1 + [H]; 98.5
C-N: C[N]C + [c]1cocc1C1CC1; 99.7
C-H: CN(C)c1cocc1C1[CH]C1 + [H]; 108.7
C-C: CN(C)c1[c]coc1 + [CH]1CC1; 118.7
C-H: CN(C)c1co[c]c1C1CC1 + [H]; 118.9
C-H: CN(C)c1[c]occ1C1CC1 + [H]; 118.9

## CN(C)c1cocc1C=O

C-N: [CH3] + C[N]c1cocc1C=O; 69.7
C-H: CN(C)c1cocc1[C]=O + [H]; 89.7
C-H: [CH2]N(C)c1cocc1C=O + [H]; 92.6
C-N: C[N]C + O=Cc1[c]coc1; 101.5
C-C: CN(C)c1[c]coc1 + [CH]=O; 105.1
C-H: CN(C)c1[c]occ1C=O + [H]; 117.2
C-H: CN(C)c1co[c]c1C=O + [H]; 118.9